# Electron affinities of radicals (computed, isolated molecules, 298.15 K, ±0.02 eV)

| radical | anion | electron affinity (eV) |
| --- | --- | --- |
| COC(OC(F)(F)F)C1=NN=C[N]1 | COC(OC(F)(F)F)c1nnc[n-]1 | 4.009 |